Isomers of C4H4F2O3 (calculated, isolated molecules, 298.15 K, ±0.018 eV)

| isomer | ΔH relative to the lowest isomer listed (eV) |
| --- | --- |
| O=C(O)C(=O)CC(F)F | 0.000 |
| O=C(O)CC(=O)C(F)F | 0.070 |
| COC(=O)C(=O)C(F)F | 0.896 |
| O=C(O)[C@@H]1O[C@H]1C(F)F | 1.069 |
| O=C(CO)C(=O)C(F)F | 1.238 |